# Geometry and vibrations (calculated, gas phase, Å, at the energy minimum)

## CC(=O)N/C=C(\C)[C@H]1CO1, C7H11NO2

21
C7H11NO2
H -4.2628 -0.6684 -0.3665
H -0.2731 0.7396 1.3486
H -3.8708 -2.0517 0.6435
H -1.0507 -1.1472 -0.8185
O 1.9072 1.8039 1.5778
H -3.1089 -1.8827 -0.9502
C 1.1774 0.0493 -0.0248
C -2.3852 -0.5378 0.6083
C 1.5703 -0.8082 -1.1911
H 0.8962 -1.6515 -1.3360
H 1.5967 -0.2335 -2.1192
C 2.2554 0.8983 0.5401
H 3.2458 2.8718 0.3192
H 1.4917 2.8029 -0.2473
C -3.4624 -1.3438 -0.0736
C -0.0513 0.1132 0.4984
O -2.5985 0.1169 1.6074
C 2.2977 2.3494 0.3158
N -1.1494 -0.5954 0.0129
H 3.2063 0.3960 0.6967
H 2.5684 -1.2211 -1.0415

Vibrational wavenumbers, cm⁻¹: 8, 45, 55, 75, 90, 118, 200, 228, 279, 380, 421, 452, 489, 529, 591, 624, 627, 791, 880, 915, 925, 975, 988, 1016, 1036, 1057, 1062, 1103, 1157, 1176, 1212, 1236, 1266, 1287, 1334, 1406, 1423, 1442, 1479, 1486, 1496, 1505, 1522, 1534, 1741, 1769, 3027, 3057, 3089, 3107, 3109, 3111, 3143, 3147, 3208, 3234, 3664
Zero-point energy: 457 kJ/mol
Entropy at 298.15 K (vibrations below 60 cm^-1 counted as 60): 450.1 J/(mol K)
Rotational constants (GHz): 2.633, 0.661, 0.552

## CC(=O)N/C=C(/C)CC(=O)O, C7H11NO3

22
C7H11NO3
H -0.7319 2.5492 2.8612
O -1.5217 1.3087 -1.2092
H 1.7997 -0.5113 0.9756
N -0.1321 0.2341 1.1705
C -0.6850 -0.9340 -1.4304
H -1.0780 1.3471 4.1054
O 1.0426 0.2798 3.1124
H 2.7187 -1.5863 -0.9397
C -1.0115 1.5104 3.0348
C 0.6736 -0.9704 -0.7609
H -1.4649 -1.2230 -0.7265
H -0.7376 1.6415 -3.3137
H -0.9050 0.6383 0.6620
O -0.5538 0.7097 -3.1356
H 1.9719 -1.0955 -2.4627
C 0.0660 0.6187 2.4740
C -0.9884 0.4636 -1.8899
H 1.5638 -2.6502 -1.7534
H -0.7001 -1.6108 -2.2813
H -1.9782 1.3322 2.5683
C 1.7964 -1.6104 -1.5161
C 0.8555 -0.4412 0.4554

Vibrational wavenumbers, cm⁻¹: 34, 45, 76, 81, 101, 115, 167, 210, 244, 319, 338, 403, 434, 485, 551, 576, 596, 621, 646, 676, 752, 871, 892, 922, 954, 987, 1002, 1051, 1059, 1071, 1132, 1214, 1242, 1266, 1290, 1311, 1358, 1400, 1407, 1423, 1477, 1486, 1488, 1496, 1504, 1558, 1733, 1768, 1789, 3024, 3055, 3067, 3082, 3126, 3130, 3134, 3167, 3213, 3560, 3762
Zero-point energy: 472 kJ/mol
Entropy at 298.15 K (vibrations below 60 cm^-1 counted as 60): 463.1 J/(mol K)
Rotational constants (GHz): 1.672, 0.671, 0.509

## CC(=O)N/C=C(\C)F, C5H8FNO

16
C5H8FNO
H 0.7200 -0.0255 -3.2973
H -2.7395 0.0005 1.9856
C -1.7605 0.4692 1.8900
H -0.2985 0.7190 -0.4795
H -1.6033 1.1000 2.7644
C 1.2174 0.5184 -2.4957
H 0.6935 1.4579 -2.3312
H 0.9034 -1.6133 0.9437
C -0.7044 -0.5678 1.8065
C 0.1948 -0.8056 0.8562
N 0.3126 -0.0593 -0.3187
H -1.7713 1.1038 1.0071
F -0.6899 -1.3783 2.8906
H 2.2379 0.7177 -2.8078
O 2.0359 -1.2775 -1.1432
C 1.2520 -0.3592 -1.2707

Vibrational wavenumbers, cm⁻¹: 39, 49, 94, 132, 134, 271, 353, 358, 422, 450, 454, 546, 614, 635, 860, 889, 971, 1007, 1030, 1057, 1060, 1204, 1228, 1277, 1341, 1407, 1438, 1474, 1477, 1497, 1499, 1532, 1764, 1786, 3045, 3056, 3113, 3133, 3137, 3161, 3242, 3668
Zero-point energy: 334 kJ/mol
Entropy at 298.15 K (vibrations below 60 cm^-1 counted as 60): 401.7 J/(mol K)
Rotational constants (GHz): 4.899, 0.956, 0.808

## CC(=O)N/C=C(\C)N, C5H10N2O

18
C5H10N2O
H -1.1240 3.7411 -0.3195
C -1.2502 1.6605 0.0771
H -1.3126 3.3335 1.3791
C 1.7593 -1.4463 0.2784
C -0.8069 3.0508 0.4585
H 2.0082 -2.3281 0.8708
H 1.8399 -0.5829 0.9353
N -0.2551 0.7294 0.0018
C -0.5086 -0.5974 -0.3813
H 2.5097 -1.3647 -0.5089
H 0.3868 -3.6104 -0.2624
H -0.8140 -2.9584 -1.1880
N 0.1404 -2.8495 -0.8790
C 0.3881 -1.5874 -0.3019
O -2.4162 1.3905 -0.1456
H -1.5021 -0.7448 -0.7770
H 0.2687 3.1373 0.5997
H 0.6886 1.0269 0.1630

Vibrational wavenumbers, cm⁻¹: 46, 52, 101, 110, 158, 278, 301, 339, 359, 440, 455, 471, 556, 625, 631, 756, 845, 868, 977, 1010, 1032, 1056, 1057, 1139, 1224, 1261, 1301, 1383, 1407, 1436, 1479, 1484, 1497, 1502, 1540, 1654, 1748, 1763, 3034, 3056, 3095, 3127, 3141, 3145, 3217, 3521, 3623, 3668
Zero-point energy: 401 kJ/mol
Entropy at 298.15 K (vibrations below 60 cm^-1 counted as 60): 407.5 J/(mol K)
Rotational constants (GHz): 4.818, 0.984, 0.831

## CC(=O)N/C=C(/C)P(C)C, C7H14NOP

24
C7H14NOP
H -1.2773 -3.0697 0.6305
H -1.6198 -3.1952 -1.1024
H 0.2148 -0.3217 2.9856
H 0.1661 1.5793 1.6703
O 0.1736 3.7306 0.6428
H -0.0830 1.2173 -1.2548
H 2.2151 -1.8818 -0.6200
C 1.2939 -2.4591 -0.5615
H 1.2882 -3.0319 0.3657
H -2.4246 -1.9542 -0.1412
C -1.4916 -2.4997 -0.2734
C 0.0066 -0.3779 0.8512
H 1.2738 -3.1535 -1.4011
H 0.8847 -1.7734 2.2455
H -0.3683 3.0595 -2.5083
C 0.0353 3.7211 -1.7449
C 0.0661 -1.0543 2.1931
H -0.5611 4.6265 -1.6871
C 0.0747 3.0826 -0.3803
C 0.0682 0.9633 0.7862
H 1.0494 4.0020 -2.0252
H -0.8553 -1.5970 2.4089
N 0.0158 1.7124 -0.3832
P -0.1453 -1.3253 -0.6964

Vibrational wavenumbers, cm⁻¹: 24, 27, 66, 93, 103, 156, 166, 196, 210, 225, 238, 286, 322, 333, 424, 467, 533, 576, 588, 657, 669, 702, 728, 827, 880, 914, 938, 964, 968, 999, 1034, 1058, 1066, 1152, 1227, 1273, 1315, 1329, 1336, 1405, 1415, 1465, 1468, 1476, 1478, 1482, 1492, 1494, 1502, 1522, 1694, 1761, 3027, 3033, 3034, 3056, 3090, 3110, 3119, 3120, 3130, 3131, 3134, 3160, 3196, 3597
Zero-point energy: 530 kJ/mol
Entropy at 298.15 K (vibrations below 60 cm^-1 counted as 60): 481.5 J/(mol K)
Rotational constants (GHz): 2.053, 0.543, 0.486